## Tautomers (calculated, isolated molecules, 298.15 K, from a machine-learned potential, ±0.5 kcal/mol)

{"tautomer_a": "COC=C(O)CC=CC(F)(F)F", "tautomer_b": "COCC(=O)C=CCC(F)(F)F", "delta_h_a_to_b_kcal_per_mol": -9.7, "delta_g_a_to_b_kcal_per_mol": -9.6, "b_at_equilibrium": ">99"}
{"tautomer_a": "COC=C(O)C=CCC(F)(F)F", "tautomer_b": "COCC(=O)C=CCC(F)(F)F", "delta_h_a_to_b_kcal_per_mol": -3.4, "delta_g_a_to_b_kcal_per_mol": -3.3, "b_at_equilibrium": ">99"}
{"tautomer_a": "COCC(O)=CC=CC(F)(F)F", "tautomer_b": "COCC(=O)C=CCC(F)(F)F", "delta_h_a_to_b_kcal_per_mol": -5.3, "delta_g_a_to_b_kcal_per_mol": -5.8, "b_at_equilibrium": ">99"}
{"tautomer_a": "COCC(=O)CC=CC(F)(F)F", "tautomer_b": "COCC(=O)C=CCC(F)(F)F", "delta_h_a_to_b_kcal_per_mol": -2.8, "delta_g_a_to_b_kcal_per_mol": -2.2, "b_at_equilibrium": 98}
{"tautomer_a": "COCC(O)=CC=CC(N)=O", "tautomer_b": "COCC(=O)C=CCC(N)=O", "delta_h_a_to_b_kcal_per_mol": -5.0, "delta_g_a_to_b_kcal_per_mol": -4.5, "b_at_equilibrium": ">99"}
{"tautomer_a": "COCC(=O)C=CCC(=N)O", "tautomer_b": "COCC(=O)C=CCC(N)=O", "delta_h_a_to_b_kcal_per_mol": -13.2, "delta_g_a_to_b_kcal_per_mol": -12.5, "b_at_equilibrium": ">99"}
{"tautomer_a": "COC=C(O)CC=CC(=N)O", "tautomer_b": "COCC(=O)C=CCC(N)=O", "delta_h_a_to_b_kcal_per_mol": -19.6, "delta_g_a_to_b_kcal_per_mol": -19.0, "b_at_equilibrium": ">99"}
{"tautomer_a": "COCC(=O)CC=CC(N)=O", "tautomer_b": "COCC(=O)C=CCC(N)=O", "delta_h_a_to_b_kcal_per_mol": -2.1, "delta_g_a_to_b_kcal_per_mol": -1.7, "b_at_equilibrium": 95}
{"tautomer_a": "COC=C(O)C=CCC=O", "tautomer_b": "COCC(=O)C=CCC=O", "delta_h_a_to_b_kcal_per_mol": -4.3, "delta_g_a_to_b_kcal_per_mol": -4.1, "b_at_equilibrium": ">99"}
{"tautomer_a": "COCC(=O)CC=CC=O", "tautomer_b": "COCC(=O)C=CCC=O", "delta_h_a_to_b_kcal_per_mol": 2.7, "delta_g_a_to_b_kcal_per_mol": 3.0, "b_at_equilibrium": "<1"}
{"tautomer_a": "COC=C(O)CC=CC=O", "tautomer_b": "COCC(=O)C=CCC=O", "delta_h_a_to_b_kcal_per_mol": -4.3, "delta_g_a_to_b_kcal_per_mol": -4.4, "b_at_equilibrium": ">99"}
{"tautomer_a": "COCC(O)=CC=CC=O", "tautomer_b": "COCC(=O)C=CCC=O", "delta_h_a_to_b_kcal_per_mol": 0.4, "delta_g_a_to_b_kcal_per_mol": -0.2, "b_at_equilibrium": 58}
{"tautomer_a": "COCC(O)=CC=CCO", "tautomer_b": "COCC(=O)C=CCCO", "delta_h_a_to_b_kcal_per_mol": -6.7, "delta_g_a_to_b_kcal_per_mol": -5.8, "b_at_equilibrium": ">99"}
{"tautomer_a": "COC=C(O)CC=CCO", "tautomer_b": "COCC(=O)C=CCCO", "delta_h_a_to_b_kcal_per_mol": -8.8, "delta_g_a_to_b_kcal_per_mol": -8.3, "b_at_equilibrium": ">99"}
{"tautomer_a": "COCC(=O)CC=CCO", "tautomer_b": "COCC(=O)C=CCCO", "delta_h_a_to_b_kcal_per_mol": -2.3, "delta_g_a_to_b_kcal_per_mol": -1.6, "b_at_equilibrium": 94}
{"tautomer_a": "COC=C(O)C=CCCO", "tautomer_b": "COCC(=O)C=CCCO", "delta_h_a_to_b_kcal_per_mol": -4.0, "delta_g_a_to_b_kcal_per_mol": -3.0, "b_at_equilibrium": ">99"}
{"tautomer_a": "COC=C(O)C=CCCl", "tautomer_b": "COCC(=O)C=CCCl", "delta_h_a_to_b_kcal_per_mol": -3.6, "delta_g_a_to_b_kcal_per_mol": -3.4, "b_at_equilibrium": ">99"}
{"tautomer_a": "COC=C(O)C=CCSC", "tautomer_b": "COCC(=O)C=CCSC", "delta_h_a_to_b_kcal_per_mol": -5.9, "delta_g_a_to_b_kcal_per_mol": -5.7, "b_at_equilibrium": ">99"}